## Reaction enthalpies from bond strengths (computed, isolated molecules, 298.15 K, bond dissociation enthalpies in kJ/mol, ±2 kJ/mol)

CCOc1nnns1 + CCl → COc1nnns1 + CCCl; broken O-C in CCOc1nnns1 307, C-Cl in CCl 350; formed O-C in COc1nnns1 296, C-Cl in CCCl 354; ΔH 657 - 650 = 7 kJ/mol

CCOc1nonc1Cl + N → Nc1nonc1Cl + CCO; broken C-O in CCOc1nonc1Cl 465, N-H in N 449; formed C-N in Nc1nonc1Cl 479, O-H in CCO 439; ΔH 914 - 918 = -4 kJ/mol